Enthalpies of isomers, calculated (isolated molecules, 298.15 K):

C14H26FNO (±1.1 kJ/mol)

isomer: ΔH relative to the lowest isomer listed (kJ/mol)
- C[C@@H]1CNC[C@@H](C(C)(C)C)[C@]1(F)C(C)(C)C=O: 0
- C[C@@H]1CNC[C@@H](C(C)(C)C)[C@@]1(F)C(C)(C)C=O: 16
- C[C@@H]1CNC[C@H](C(C)(C)C)[C@]1(F)C(C)(C)C=O: 34

C6H11NO (±0.8 kJ/mol)

- NC[C@@H]1CC[C@H]1C=O: 0
- NC[C@@H]1CC[C@@H]1C=O: 4

C10H9F2NO2 (±3 kJ/mol)

- O=C(/C=C(\O)c1ccncc1)CC(F)F: 0
- O=C1N[C@@H](Oc2ccccc2)[C@@H]1C(F)F: 38
- O=[N+]([O-])c1ccc(C/C=C/C(F)F)cc1: 288

C10H10ClN3O (±3 kJ/mol)

- N#Cc1ccc([C@@H](N)C(=O)NCCl)cc1: 0
- N#CCNC(=O)[C@@H](N)c1ccc(Cl)cc1: 19
- N#C[C@@H](N)C(=O)NCc1ccc(Cl)cc1: 24
- CN(C(=O)CN)c1ccc(Cl)cc1C#N: 46
- C=C[C@@H](N)c1cc2cc(N)oc2c(Cl)n1: 101
- CCOc1nnc2c(C)ccc(Cl)c2n1: 112
- COc1c(CCCl)ccc2ncnnc12: 173
- C[C@@](N)(c1ccccc1)c1onnc1Cl: 208

C8H9BrF4O2 (±1 kJ/mol)

- O=C[C@@H]1[C@@H](C(F)F)[C@@H](Br)OC[C@H]1C(F)F: 0
- O=C[C@@H]1[C@@H](C(F)F)[C@H](Br)OC[C@H]1C(F)F: 2
- O=C[C@@H]1[C@@H](C(F)F)[C@H](Br)OC[C@@H]1C(F)F: 6
- O=C[C@@H]1[C@@H](C(F)F)[C@@H](Br)OC[C@@H]1C(F)F: 8

C10H14O4 (±1 kJ/mol)

- OC[C@@H](O)[C@H](O)COc1ccccc1: 0
- OC[C@@H](O)[C@@H](O)COc1ccccc1: 2